## Reaction enthalpies from bond strengths (computed, gas phase, 298.15 K, bond dissociation enthalpies in kcal/mol, from a machine-learned potential, ±0.5 kcal/mol)

NCCC#CCCN + OO → NCO + NCCC#CCO: ΔH -51.2 kcal/mol
  broken: C-C in NCCC#CCCN 71.8, O-O in OO 50.1
  formed: C-O in NCO 92.4, C-O in NCCC#CCO 80.7

CCC1CCNC(=O)C1 + OO → O=C1CC(O)CCN1 + CCO: ΔH -51.6 kcal/mol
  broken: C-C in CCC1CCNC(=O)C1 87.9, O-O in OO 50.1
  formed: C-O in O=C1CC(O)CCN1 95.7, C-O in CCO 93.9

C#CCC1=CCC1 + C → CC1=CCC1 + C#CC: ΔH 0.7 kcal/mol
  broken: C-C in C#CCC1=CCC1 91.9, C-H in C 104.7
  formed: C-C in CC1=CCC1 104.4, C-H in C#CC 91.5

CC=CC(F)F + BrBr → CC(Br)=CC(F)F + Br: ΔH -10.5 kcal/mol
  broken: C-H in CC=CC(F)F 108.6, Br-Br in BrBr 46.0
  formed: C-Br in CC(Br)=CC(F)F 77.9, H-Br in Br 87.2

Nc1[nH]ncc1NO + Cl → Nc1[nH]ncc1Cl + NO: ΔH 5.1 kcal/mol
  broken: C-N in Nc1[nH]ncc1NO 89.4, Cl-H in Cl 103.0
  formed: C-Cl in Nc1[nH]ncc1Cl 102.5, N-H in NO 84.8